Reaction enthalpies from bond strengths (computed, isolated molecules, 298.15 K, bond dissociation enthalpies in kJ/mol, ±1.8 kJ/mol)

OCC1CN1 + CCl → C + OC(Cl)C1CN1
Broken: H-C in OCC1CN1 386.6, C-Cl in CCl 349.7
Formed: H-C in C 438.0, C-Cl in OC(Cl)C1CN1 343.3
ΔH = 736.3 - 781.3 = -45.0 kJ/mol